Effects of one substituent (computed, isolated molecules, 298.15 K, machine-learned potential, ±0.5 kcal/mol)

Bond dissociation enthalpy

| substituent | molecule | product | bond dissociation enthalpy (kcal/mol) |
| --- | --- | --- | --- |
| cyano | CC(=O)NCC(C#N)C(=O)O | CC(=O)N[CH]C(C#N)C(=O)O + [H] | 95.8 |
| methyl | CC(=O)NCC(C)C(=O)O | CC(=O)N[CH]C(C)C(=O)O + [H] | 94.3 |
| 4-fluorophenyl | CC(=O)NCC(C(=O)O)c1ccc(F)cc1 | CC(=O)N[CH]C(C(=O)O)c1ccc(F)cc1 + [H] | 96.8 |
| H | CC(=O)NCCC(=O)O | CC(=O)N[CH]CC(=O)O + [H] | 94.1 |
| difluoromethyl | CC(=O)NCC(C(=O)O)C(F)F | CC(=O)N[CH]C(C(=O)O)C(F)F + [H] | 96.3 |
| 4-cyanophenyl | CC(=O)NCC(C(=O)O)c1ccc(C#N)cc1 | CC(=O)N[CH]C(C(=O)O)c1ccc(C#N)cc1 + [H] | 95.0 |

Proton affinity

| substituent | molecule | product | proton affinity (kcal/mol) |
| --- | --- | --- | --- |
| allyl | C=CCCOCOCc1ccccc1 | C=CCC[OH+]COCc1ccccc1 | 206.3 |
| 4-aminophenyl | Nc1ccc(COCOCc2ccccc2)cc1 | Nc1ccc(C[OH+]COCc2ccccc2)cc1 | 213.2 |
| cyclobutyl | c1ccc(COCOCC2CCC2)cc1 | c1ccc(COC[OH+]CC2CCC2)cc1 | 207.7 |
| formyl | O=CCOCOCc1ccccc1 | O=CC[OH+]COCc1ccccc1 | 202.1 |
| H | COCOCc1ccccc1 | C[OH+]COCc1ccccc1 | 203.0 |
| 4-pyridyl | c1ccc(COCOCc2ccncc2)cc1 | c1ccc(COC[OH+]Cc2ccncc2)cc1 | 202.6 |
| acetyl | CC(=O)COCOCc1ccccc1 | CC(=O)C[OH+]COCc1ccccc1 | 206.3 |

| substituent | molecule | product | proton affinity (kcal/mol) |
| --- | --- | --- | --- |
| H | C#Cc1cccnc1 (3-ethynylpyridine) | C#Cc1ccc[nH+]c1 | 220.3 |
| nitrooxy | C#Cc1cccnc1O[N+](=O)[O-] | C#Cc1ccc[nH+]c1O[N+](=O)[O-] | 214.0 |
| dimethylphosphoryl | C#Cc1cccnc1P(C)(C)=O | C#Cc1ccc[nH+]c1P(C)(C)=O | 230.9 |
| peroxycarboxy | C#Cc1cccnc1C(=O)OO | C#Cc1ccc[nH+]c1C(=O)OO | 216.2 |
| benzyl | C#Cc1cccnc1Cc1ccccc1 | C#Cc1ccc[nH+]c1Cc1ccccc1 | 230.5 |
| carboxy | C#Cc1cccnc1C(=O)O | C#Cc1ccc[nH+]c1C(=O)O | 218.4 |
| methoxy | C#Cc1cccnc1OC | C#Cc1ccc[nH+]c1OC | 219.1 |
| azido | C#Cc1cccnc1N=[N+]=[N-] | C#Cc1ccc[nH+]c1N=[N+]=[N-] | 217.1 |
| 2-hydroxyethyl | C#Cc1cccnc1CCO | C#Cc1ccc[nH+]c1CCO | 230.4 |
| amino | C#Cc1cccnc1N | C#Cc1ccc[nH+]c1N | 225.0 |
| cyano | C#Cc1cccnc1C#N | C#Cc1ccc[nH+]c1C#N | 208.3 |
| 4-pyridyl | C#Cc1cccnc1-c1ccncc1 | C#Cc1ccc[nH+]c1-c1ccncc1 | 221.6 |
| dihydroxyboryl | C#Cc1cccnc1B(O)O | C#Cc1ccc[nH+]c1B(O)O | 225.0 |
| dimethoxyphosphoryl | C#Cc1cccnc1P(=O)(OC)OC | C#Cc1ccc[nH+]c1P(=O)(OC)OC | 228.9 |
| ethynyl | C#Cc1cccnc1C#C | C#Cc1ccc[nH+]c1C#C | 221.7 |
| methylsulfonyloxy | C#Cc1cccnc1OS(C)(=O)=O | C#Cc1ccc[nH+]c1OS(C)(=O)=O | 217.4 |
| isopropyl | C#Cc1cccnc1C(C)C | C#Cc1ccc[nH+]c1C(C)C | 227.3 |
| methylsulfinyl | C#Cc1cccnc1S(C)=O | C#Cc1ccc[nH+]c1S(C)=O | 226.9 |
| mercapto | C#Cc1cccnc1S | C#Cc1ccc[nH+]c1S | 220.1 |
| 4-aminophenyl | C#Cc1cccnc1-c1ccc(N)cc1 | C#Cc1ccc[nH+]c1-c1ccc(N)cc1 | 233.1 |